# Conformers of FC(F)(F)/C=C/CS (computed, isolated molecules, atoms numbered as in the SMILES, hydrogens last, ±0.004 eV)

conformer	shape	relative energy (eV)
1	F1-C2-C5-C6 119°; C5-C6-C7-S8 118°; C6-C7-S8-H13 -59°	0.000
2	F1-C2-C5-C6 -1°; C5-C6-C7-S8 -2°; C6-C7-S8-H13 -70°	0.026
3	F1-C2-C5-C6 119°; C5-C6-C7-S8 113°; C6-C7-S8-H13 65°	0.045
4	F1-C2-C5-C6 1°; C5-C6-C7-S8 115°; C6-C7-S8-H13 161°	0.061
5	F1-C2-C5-C6 0°; C5-C6-C7-S8 0°; C6-C7-S8-H13 -179°	0.079